Computed enthalpies of homolysis (gas phase, 298.15 K, ±0.5 kcal/mol)

Cc1cc2ccc(CO)cc2o1:

bond,radicals formed,enthalpy of homolysis (kcal/mol)
C-H,Cc1[c]c2ccc(CO)cc2o1 + [H],120.1
C-H,Cc1cc2ccc(CO)[c]c2o1 + [H],115.0
C-H,Cc1cc2c[c]c(CO)cc2o1 + [H],113.8
C-C,[CH3] + OCc1ccc2c[c]oc2c1,113.5
C-H,Cc1cc2[c]cc(CO)cc2o1 + [H],113.2
O-H,Cc1cc2ccc(C[O])cc2o1 + [H],104.9
C-C,Cc1cc2cc[c]cc2o1 + [CH2]O,99.5
C-H,[CH2]c1cc2ccc(CO)cc2o1 + [H],86.7
C-H,Cc1cc2ccc([CH]O)cc2o1 + [H],82.8
C-O,[CH2]c1ccc2cc(C)oc2c1 + [OH],80.7

C=CC1CCC(C(N)=O)C1:

bond,radicals formed,enthalpy of homolysis (kcal/mol)
N-H,C=CC1CCC(C([NH])=O)C1 + [H],111.9
C-H,[CH]=CC1CCC(C(N)=O)C1 + [H],111.1
C-H,C=[C]C1CCC(C(N)=O)C1 + [H],107.8
C-N,C=CC1CCC([C]=O)C1 + [NH2],98.5
C-C,[CH]=C + NC(=O)C1C[CH]CC1,98.3
C-H,C=CC1[CH]CC(C(N)=O)C1 + [H],97.7
C-H,C=CC1[CH]C(C(N)=O)CC1 + [H],97.1
C-H,C=CC1C[CH]C(C(N)=O)C1 + [H],96.8
C-H,C=CC1CC[C](C(N)=O)C1 + [H],89.6
C-C,C=CC1C[CH]CC1 + N[C]=O,84.1
C-H,C=C[C]1CCC(C(N)=O)C1 + [H],81.5